Car of single atoms of C and H, C13H12, computed

Start (Å):
C -2.77 -0.05 0.00
H -1.50 -0.10 -0.04
C -0.39 -0.06 -0.02
H 0.70 -0.03 0.02
C 1.73 -0.02 -0.04
H 3.00 0.09 -0.00
C 3.68 0.22 0.03
H 3.76 1.37 0.00
C 2.81 1.48 -0.04
H 1.73 1.58 -0.04
C 1.28 2.51 -0.03
H 0.41 2.96 0.08
C -0.70 2.96 -0.01
H -1.61 2.68 0.04
C -2.09 1.73 0.09
H -3.01 1.45 0.09
C -3.68 1.12 -0.09
H -1.19 -1.06 0.04
C -3.32 -1.25 0.03
H -2.76 -2.09 -0.08
C -1.62 -1.97 0.04
H 3.28 -1.07 0.06
C 1.26 -1.20 -0.04
H 1.79 -1.97 0.04
C 2.75 -1.98 -0.00

Relaxed: C3H4, C4H2 and 2 C3H3
Energy released: 7326 kJ/mol, ±2%

Relaxed positions (Å):
C -3.51 -0.96 -0.00
H -0.69 0.41 -0.57
C -0.82 1.35 -0.05
H -0.35 1.39 0.93
C 2.13 -2.10 0.10
H 1.81 0.16 0.22
C 3.06 2.42 -0.48
H 3.64 1.85 -1.15
C 2.37 3.10 0.28
H 0.53 3.76 1.14
C 1.60 3.85 1.14
H 2.07 4.55 1.81
C -0.98 2.62 -0.84
H -0.47 3.35 -1.45
C -2.06 2.17 -0.30
H -3.12 2.23 -0.13
C -4.44 -0.08 0.11
H -1.71 -3.68 -0.37
C -2.52 -1.79 -0.10
H -0.51 -2.27 -0.12
C -1.53 -2.63 -0.21
H 2.34 -4.06 0.93
C 1.95 -0.90 0.16
H 2.44 -3.95 -0.93
C 2.31 -3.46 0.03

---

Fish of single atoms of H, Na and O, Na7H5O3

Start (Å):
O 4.43 -0.02 -0.05
Na 2.85 0.66 -0.06
H 1.57 1.42 -0.00
Na 0.27 1.98 -0.06
Na -0.93 1.44 -0.03
H -2.15 0.38 0.07
Na -3.21 -0.69 -0.06
Na -4.31 -1.52 -0.13
O -4.39 0.04 -0.09
Na -4.28 1.55 -0.08
H -3.25 0.70 -0.00
H -0.83 -1.38 -0.00
O 0.33 -2.02 -0.04
H 1.67 -1.45 -0.01
Na 3.01 -0.67 -0.01

Relaxed: Na7H5O3
Energy released: 1265 kcal/mol, ±2%

Relaxed positions (Å):
O 3.17 1.25 0.60
Na 4.80 2.01 -0.66
H 3.94 3.71 -1.32
Na 2.14 3.15 -0.33
Na -1.56 1.36 -0.18
H -3.31 0.37 -0.86
Na -2.48 -1.56 0.11
Na -4.91 -4.02 -1.81
O -4.43 -2.58 -0.21
Na -5.02 -0.72 -1.23
H -4.84 -2.90 0.59
H -0.77 -0.47 1.86
O -0.72 -0.47 0.90
H 3.41 1.25 1.53
Na 1.35 0.04 0.42

Heated to 2200 K, 1.5 ps at each temperature: Na4H4O2, NaHO and 2 Na

---

Pair of linked rings of single atoms of B and N, B17N7

Start (Å):
N (3.30, 0.01, 0.02); B (2.52, 1.51, 0.02); N (1.44, 2.64, 0.14); B (0.06, 3.04, 0.01); B (-1.51, 2.82, 0.06); N (-2.68, 1.58, -0.02); N (-3.00, -0.03, 0.04); N (-2.62, -1.56, -0.05); B (-1.65, -2.77, 0.03); B (0.06, -3.10, 0.02); B (1.52, -2.54, -0.04); B (2.69, -1.47, 0.02); B (6.48, -0.15, 0.04); N (5.86, 0.04, 1.57); B (4.71, 0.03, 2.66); B (3.26, 0.01, 3.09); B (1.59, 0.06, 2.79); B (0.48, -0.17, 1.54); B (0.22, 0.05, -0.07); N (0.56, 0.02, -1.50); B (1.59, -0.03, -2.78); B (3.27, 0.06, -3.12); B (4.71, 0.15, -2.56); B (5.89, 0.07, -1.55)

Relaxed: B17N7
Energy released: 30.2 eV, ±2%

Heated to 2200 K, 1.5 ps at each temperature: B17N5 and N2

---

Spiral of single atoms of O, O29

Start (Å):
O (-0.37, 0.71, 0.07); O (-1.31, -0.17, -0.12); O (-1.04, -1.32, -0.01); O (0.11, -1.87, -0.01); O (1.30, -1.60, 0.04); O (2.22, -0.80, -0.13); O (2.58, 0.67, -0.12); O (2.15, 1.69, 0.02); O (1.30, 2.61, 0.01); O (0.09, 3.08, 0.08); O (-1.21, 3.10, -0.03); O (-2.42, 2.37, 0.03); O (-3.24, 1.43, 0.09); O (-3.68, 0.23, 0.05); O (-3.79, -1.03, -0.01); O (-3.39, -2.22, 0.03); O (-2.60, -3.31, -0.07); O (-1.44, -3.95, 0.07); O (-0.17, -4.40, -0.08); O (1.09, -4.37, 0.02); O (2.28, -3.96, 0.00); O (3.30, -3.09, -0.05); O (4.32, -2.24, 0.04); O (4.76, -1.03, -0.07); O (5.00, 0.18, -0.01); O (4.82, 1.48, -0.03); O (4.54, 2.73, -0.08); O (3.75, 3.73, -0.10); O (3.00, 4.73, 0.05)

Relaxed: 3 O3 and 10 O2
Energy released: 6799 kJ/mol, ±2%

Relaxed positions (Å):
O (-0.20, 0.80, -0.06); O (-1.34, 1.20, -0.06); O (-1.80, -2.05, 0.14); O (-0.70, -2.54, 0.20); O (2.36, -2.95, 0.38); O (2.90, -1.90, 0.12); O (3.00, 1.21, 0.17); O (2.65, 2.36, 0.30); O (0.01, 4.03, 0.30); O (-0.70, 5.08, 0.18); O (-0.88, 5.52, -0.99); O (-3.48, 3.81, -0.02); O (-4.09, 2.79, -0.20); O (-4.24, -0.20, -0.19); O (-4.79, -1.34, -0.34); O (-5.06, -2.00, 0.71); O (-3.58, -4.74, 0.36); O (-2.50, -5.29, 0.49); O (0.54, -5.44, 0.46); O (1.65, -5.92, 0.85); O (2.52, -6.17, -0.04); O (5.09, -4.41, -0.10); O (6.26, -4.60, 0.10); O (6.17, -1.48, -0.67); O (5.62, -0.41, -0.57); O (5.90, 2.61, -0.50); O (5.51, 3.75, -0.48); O (3.02, 5.44, -0.36); O (2.12, 6.24, -0.50)

Heated to 2200 K, 1.5 ps at each temperature: 2 O3, 11 O2 (oxygen) and O

---

Table of single atoms of Ca and F, Ca11F10

Start (Å):
Ca -2.27 -2.88 0.15
F -0.23 -2.84 -0.02
Ca 1.82 -2.84 0.04
F 3.80 -2.83 0.01
Ca 4.38 -1.19 0.03
F 4.35 0.75 -0.09
Ca 4.27 2.91 -0.14
F 2.26 2.88 -0.06
Ca 0.18 2.94 0.05
F -1.83 2.92 -0.01
Ca -4.01 2.81 -0.08
F -4.35 1.21 -0.02
Ca -4.29 -0.86 -0.00
F -4.25 -2.91 -2.14
Ca -4.33 -2.88 -4.28
F -4.27 2.90 -2.20
Ca -4.33 2.90 -4.30
F 4.30 -2.89 -2.16
Ca 4.25 -2.86 -4.35
F 4.26 2.76 -2.13
Ca 4.34 2.88 -4.41

Relaxed: Ca11F10
Energy released: 313 kcal/mol, ±2%

Relaxed positions (Å):
Ca -1.77 -2.75 0.12
F 0.19 -3.57 0.26
Ca 1.67 -2.31 -0.65
F 3.81 -2.45 -0.48
Ca 4.81 -0.90 -1.55
F 4.87 0.67 -0.06
Ca 2.96 1.65 0.12
F 1.12 1.70 1.22
Ca -0.75 1.05 0.34
F -2.29 2.54 0.75
Ca -3.94 2.70 -0.56
F -5.26 1.04 -0.65
Ca -4.14 -0.63 -1.44
F -2.54 -2.16 -1.91
Ca -0.89 -1.12 -3.10
F -3.34 3.59 -2.42
Ca -2.13 2.22 -3.53
F 4.65 -1.79 -3.52
Ca 2.76 -1.36 -4.40
F 2.59 2.93 -1.53
Ca 1.67 1.84 -3.12

Heated to 2200 K, 1.5 ps at each temperature: Ca5F6 and Ca6F4

---

Wheel of single atoms of Al, Cl and H, Al17H4Cl5

Start (Å):
Al (4.42, 1.60, 0.04); Al (3.63, 3.09, -0.04); Al (2.45, 4.27, 0.07); Al (0.82, 4.62, 0.02); Al (-0.78, 4.68, -0.04); Al (-2.52, 4.17, 0.00); Al (-3.62, 2.92, 0.02); Al (-4.45, 1.56, -0.10); Al (-4.92, 0.05, 0.02); Al (-4.48, -1.68, 0.02); Al (-3.68, -3.02, 0.05); Al (-2.43, -4.24, 0.00); Al (-0.82, -4.70, -0.13); Al (0.74, -4.73, 0.02); Al (2.41, -4.31, -0.06); Al (3.53, -3.07, 0.08); Al (4.38, -1.71, 0.04); Cl (-3.28, -0.15, -0.03); Cl (-1.54, 0.03, -0.06); Cl (0.06, -0.12, -0.02); Cl (1.59, 0.07, -0.06); Cl (3.29, -0.06, 0.07); H (0.02, -3.18, -0.06); H (-0.01, -1.71, -0.04); H (-0.09, 1.60, 0.03); H (0.05, 3.23, -0.03)

Relaxed: Al13Cl4, Al4Cl and 2 H2
Energy released: 154.7 eV, ±2%

Heated to 2200 K, 1.5 ps at each temperature: Al15Cl3, 2 AlCl and 2 H2